Calculated tautomers (isolated molecules, 298.15 K, ±2 kJ/mol)

tautomer A: tautomer B; ΔH (A to B) (kJ/mol); ΔG (A to B) (kJ/mol)
O=NC(CCc1ccccc1)C(=O)O: O=C(O)C(CCc1ccccc1)=NO; -80; -77
O=NC(CCl)COC(F)(F)F: ON=C(CCl)COC(F)(F)F; -65; -65
O=NC(CCl)Oc1ccccc1: ON=C(CCl)Oc1ccccc1; -74; -74